# Geometry and vibrations, calculated (gas phase, Å, at the energy minimum)

## CCO[C@]1(O)CC[C@@](O)(C(=O)O)C[C@@H]1[N+](=O)[O-], C9H15NO7

32
C9H15NO7
C -2.1883 1.4749 2.7668
C -0.8567 0.8789 2.3821
O -1.0456 0.1653 1.1626
C -0.0151 -0.7296 0.8108
O 0.1865 -1.7093 1.7793
C 1.3290 -0.0382 0.6147
C 1.2479 1.0469 -0.4467
C 0.8079 0.4735 -1.7955
O 0.5567 1.5043 -2.7336
C 1.9080 -0.4347 -2.3386
O 1.8975 -1.6366 -2.3536
O 2.9504 0.2913 -2.7930
C -0.5068 -0.2807 -1.6519
C -0.4786 -1.3111 -0.5375
N -1.8575 -1.8999 -0.3567
O -2.7651 -1.5126 -1.0603
O -1.9704 -2.7683 0.5072
H -2.5549 2.1305 1.9793
H -2.9222 0.6887 2.9306
H -2.0861 2.0552 3.6827
H -0.4920 0.1963 3.1500
H -0.1123 1.6677 2.2371
H -0.5644 -2.3173 1.7276
H 1.6455 0.3687 1.5737
H 2.0568 -0.8052 0.3456
H 0.5018 1.7930 -0.1713
H 2.2076 1.5528 -0.5594
H 1.3886 1.9478 -2.9216
H 3.6075 -0.3360 -3.1197
H -0.7594 -0.7571 -2.5965
H -1.2717 0.4610 -1.4332
H 0.1554 -2.1602 -0.7813

Harmonic vibrations (cm^-1): 39, 44, 64, 82, 83, 98, 134, 168, 214, 237, 259, 286, 289, 314, 323, 331, 334, 364, 380, 388, 443, 504, 530, 544, 558, 582, 600, 609, 646, 689, 740, 769, 782, 788, 830, 841, 908, 943, 967, 987, 1005, 1020, 1095, 1104, 1123, 1135, 1144, 1150, 1166, 1175, 1190, 1198, 1212, 1285, 1286, 1313, 1314, 1342, 1360, 1368, 1380, 1401, 1405, 1407, 1429, 1433, 1441, 1481, 1493, 1495, 1500, 1510, 1536, 1616, 1817, 3014, 3050, 3055, 3064, 3084, 3090, 3106, 3116, 3129, 3131, 3138, 3149, 3706, 3773, 3821
Zero-point energy: 162.2 kcal/mol
Entropy at 298.15 K (vibrations below 60 cm^-1 counted as 60): 542.8 J/(mol K)
Rotational constants (GHz): 0.689, 0.363, 0.314

## CCO[C@]1(O)CCCC[C@@H](O)C1, C9H18O3

30
C9H18O3
C -1.9529 1.6341 3.0545
C -0.7177 1.2818 2.2614
O -1.1496 0.8557 0.9738
C -0.1554 0.7498 -0.0209
O 0.3888 2.0387 -0.3015
C -0.8888 0.2128 -1.2453
C -0.9963 -1.3083 -1.3336
C 0.2158 -1.9472 -2.0089
C 1.4990 -1.9678 -1.1864
C 1.9637 -0.6337 -0.6184
O 2.1779 0.2765 -1.6897
C 1.0336 -0.0747 0.4620
H -2.4864 2.4578 2.5845
H -1.6796 1.9280 4.0669
H -2.6227 0.7781 3.1107
H -0.0563 2.1444 2.1627
H -0.1651 0.4797 2.7573
H -0.3054 2.5600 -0.7158
H -0.3760 0.5772 -2.1350
H -1.8827 0.6627 -1.2149
H -1.8818 -1.5533 -1.9216
H -1.1639 -1.7334 -0.3406
H 0.4045 -1.4179 -2.9449
H -0.0255 -2.9778 -2.2767
H 2.3045 -2.3624 -1.8088
H 1.3879 -2.6563 -0.3436
H 2.9247 -0.8238 -0.1272
H 1.9369 1.1575 -1.3869
H 0.6595 -0.9071 1.0584
H 1.6092 0.5689 1.1286

Harmonic vibrations (cm^-1): 57, 97, 122, 151, 157, 195, 247, 257, 290, 290, 332, 356, 388, 409, 413, 446, 475, 510, 529, 601, 708, 746, 803, 831, 835, 858, 889, 924, 940, 967, 998, 1024, 1059, 1078, 1087, 1124, 1130, 1143, 1157, 1179, 1191, 1216, 1242, 1259, 1276, 1294, 1312, 1333, 1365, 1377, 1386, 1396, 1403, 1410, 1415, 1432, 1435, 1462, 1477, 1484, 1487, 1493, 1500, 1504, 1509, 1536, 2989, 3022, 3026, 3033, 3036, 3046, 3048, 3056, 3072, 3072, 3078, 3085, 3104, 3106, 3128, 3134, 3784, 3805
Zero-point energy: 169.6 kcal/mol
Entropy at 298.15 K (vibrations below 60 cm^-1 counted as 60): 453.7 J/(mol K)
Rotational constants (GHz): 1.593, 0.605, 0.551